# Computed effects of one substituent (gas phase, 298.15 K)

## Addition of methanol to the carbonyl group with CO (±0.04 eV)

substituent  molecule                   product                       reaction enthalpy (eV)
hydroxy      O=C(CO)CCc1ccccc1          COC(O)(CO)CCc1ccccc1          -0.390
amino        NCC(=O)CCc1ccccc1          COC(O)(CN)CCc1ccccc1          -0.352
benzyl       O=C(CCc1ccccc1)CCc1ccccc1  COC(O)(CCc1ccccc1)CCc1ccccc1  -0.318
propargyl    C#CCCC(=O)CCc1ccccc1       C#CCCC(O)(CCc1ccccc1)OC       -0.316
phenyl       O=C(CCc1ccccc1)Cc1ccccc1   COC(O)(CCc1ccccc1)Cc1ccccc1   -0.300

## Bond dissociation enthalpy (±0.02 eV)

substituent  molecule                    product                            bond dissociation enthalpy (eV)
H            [SiH3]OCc1cccs1             [O][SiH3] + [CH2]c1cccs1           3.480
cyclopropyl  c1csc(CO[SiH2]C2CC2)c1      [CH2]c1cccs1 + [O][SiH2]C1CC1      3.536
isopropyl    CC(C)[SiH2]OCc1cccs1        CC(C)[SiH2][O] + [CH2]c1cccs1      3.538
benzyl       c1ccc(C[SiH2]OCc2cccs2)cc1  [O][SiH2]Cc1ccccc1 + [CH2]c1cccs1  3.541
2-oxopropyl  CC(=O)C[SiH2]OCc1cccs1      CC(=O)C[SiH2][O] + [CH2]c1cccs1    3.581

## Deprotonation enthalpy (±0.03 eV)

substituent    molecule                     product                         deprotonation enthalpy (eV)
acetyl         CC(=O)c1cccc(NC(=O)CS)c1     CC(=O)c1cccc([N-]C(=O)CS)c1     14.614
hydroxymethyl  O=C(CS)Nc1cccc(CO)c1         O=C(CS)[N-]c1cccc(CO)c1         14.702
methylthio     CSc1cccc(NC(=O)CS)c1         CSc1cccc([N-]C(=O)CS)c1         14.765
benzyl         O=C(CS)Nc1cccc(Cc2ccccc2)c1  O=C(CS)[N-]c1cccc(Cc2ccccc2)c1  14.778
methoxy        COc1cccc(NC(=O)CS)c1         COc1cccc([N-]C(=O)CS)c1         14.794